Electron affinities of radicals (calculated, gas phase, 298.15 K, ±0.02 eV):

radical	anion	electron affinity (eV)
CN(C)C1CCC[C](S(C)(=O)=O)N1	CN(C)C1CCC[C-](S(C)(=O)=O)N1	1.305
[CH2]S(=O)(=O)C1CCCC(N(C)C)N1	[CH2-]S(=O)(=O)C1CCCC(N(C)C)N1	2.367